Dissociation curves (computed, isolated molecules, molecules kept rigid in the shapes that they have in contact, zero with the same shapes far apart, machine-learned potential, ±0.4 kJ/mol):

O=C1CCN1 and ethylene (C=C), N···C

{"distance_angstrom": 3.00, "energy_kj_per_mol": -8}
{"distance_angstrom": 3.20, "energy_kj_per_mol": -14}
{"distance_angstrom": 3.40, "energy_kj_per_mol": -15}
{"distance_angstrom": 3.60, "energy_kj_per_mol": -15}
{"distance_angstrom": 3.80, "energy_kj_per_mol": -13}
{"distance_angstrom": 4.10, "energy_kj_per_mol": -10}
{"distance_angstrom": 4.40, "energy_kj_per_mol": -8}
{"distance_angstrom": 4.90, "energy_kj_per_mol": -5}
{"distance_angstrom": 5.40, "energy_kj_per_mol": -3}
{"distance_angstrom": 6.40, "energy_kj_per_mol": -1}
{"distance_angstrom": 7.40, "energy_kj_per_mol": -1}
{"distance_angstrom": 9.40, "energy_kj_per_mol": 0}

OC(O)C[SiH3] and thiophene (c1ccsc1), H···S

{"distance_angstrom": 2.65, "energy_kj_per_mol": -13}
{"distance_angstrom": 2.85, "energy_kj_per_mol": -20}
{"distance_angstrom": 3.05, "energy_kj_per_mol": -21}
{"distance_angstrom": 3.25, "energy_kj_per_mol": -20}
{"distance_angstrom": 3.45, "energy_kj_per_mol": -18}
{"distance_angstrom": 3.75, "energy_kj_per_mol": -14}
{"distance_angstrom": 4.05, "energy_kj_per_mol": -11}
{"distance_angstrom": 4.55, "energy_kj_per_mol": -7}
{"distance_angstrom": 5.05, "energy_kj_per_mol": -4}
{"distance_angstrom": 6.05, "energy_kj_per_mol": -2}
{"distance_angstrom": 7.05, "energy_kj_per_mol": -1}
{"distance_angstrom": 9.05, "energy_kj_per_mol": 0}

[SiH3][C@@H]1CCN=N1 and uracil (O=c1cc[nH]c(=O)[nH]1), Si···O

{"distance_angstrom": 2.77, "energy_kj_per_mol": -28}
{"distance_angstrom": 2.97, "energy_kj_per_mol": -44}
{"distance_angstrom": 3.17, "energy_kj_per_mol": -47}
{"distance_angstrom": 3.37, "energy_kj_per_mol": -45}
{"distance_angstrom": 3.57, "energy_kj_per_mol": -40}
{"distance_angstrom": 3.87, "energy_kj_per_mol": -32}
{"distance_angstrom": 4.17, "energy_kj_per_mol": -25}
{"distance_angstrom": 4.67, "energy_kj_per_mol": -17}
{"distance_angstrom": 5.17, "energy_kj_per_mol": -11}
{"distance_angstrom": 6.17, "energy_kj_per_mol": -6}
{"distance_angstrom": 7.17, "energy_kj_per_mol": -3}
{"distance_angstrom": 9.17, "energy_kj_per_mol": -1}

C=CNC(N)=S and ethane (CC), S···C

{"distance_angstrom": 3.67, "energy_kj_per_mol": -7}
{"distance_angstrom": 3.87, "energy_kj_per_mol": -12}
{"distance_angstrom": 4.07, "energy_kj_per_mol": -13}
{"distance_angstrom": 4.27, "energy_kj_per_mol": -12}
{"distance_angstrom": 4.47, "energy_kj_per_mol": -11}
{"distance_angstrom": 4.77, "energy_kj_per_mol": -9}
{"distance_angstrom": 5.07, "energy_kj_per_mol": -7}
{"distance_angstrom": 5.57, "energy_kj_per_mol": -4}
{"distance_angstrom": 6.07, "energy_kj_per_mol": -3}
{"distance_angstrom": 7.07, "energy_kj_per_mol": -1}
{"distance_angstrom": 8.07, "energy_kj_per_mol": -1}
{"distance_angstrom": 10.07, "energy_kj_per_mol": 0}

[C-]#[N+]CP(C)C and formamide (NC=O), P···H

{"distance_angstrom": 2.22, "energy_kj_per_mol": -18}
{"distance_angstrom": 2.42, "energy_kj_per_mol": -30}
{"distance_angstrom": 2.62, "energy_kj_per_mol": -32}
{"distance_angstrom": 2.82, "energy_kj_per_mol": -31}
{"distance_angstrom": 3.02, "energy_kj_per_mol": -27}
{"distance_angstrom": 3.32, "energy_kj_per_mol": -22}
{"distance_angstrom": 3.62, "energy_kj_per_mol": -16}
{"distance_angstrom": 4.12, "energy_kj_per_mol": -10}
{"distance_angstrom": 4.62, "energy_kj_per_mol": -7}
{"distance_angstrom": 5.62, "energy_kj_per_mol": -3}
{"distance_angstrom": 6.62, "energy_kj_per_mol": -1}
{"distance_angstrom": 8.62, "energy_kj_per_mol": -1}

C=C[C@@H](C)CO and ethylene oxide (C1CO1), H···O

{"distance_angstrom": 1.53, "energy_kj_per_mol": -8}
{"distance_angstrom": 1.73, "energy_kj_per_mol": -27}
{"distance_angstrom": 1.93, "energy_kj_per_mol": -31}
{"distance_angstrom": 2.13, "energy_kj_per_mol": -29}
{"distance_angstrom": 2.33, "energy_kj_per_mol": -25}
{"distance_angstrom": 2.63, "energy_kj_per_mol": -18}
{"distance_angstrom": 2.93, "energy_kj_per_mol": -13}
{"distance_angstrom": 3.43, "energy_kj_per_mol": -8}
{"distance_angstrom": 3.93, "energy_kj_per_mol": -5}
{"distance_angstrom": 4.93, "energy_kj_per_mol": -2}
{"distance_angstrom": 5.93, "energy_kj_per_mol": -1}
{"distance_angstrom": 7.93, "energy_kj_per_mol": 0}